# Heats of reaction, calculated (gas phase, 298.15 K, ±3 kJ/mol)

reaction,type,reaction enthalpy (kJ/mol)
CN(C)C1COC(OS(=O)(=O)O)C1 + ClCl -> CN(C)C1COC(Cl)(OS(=O)(=O)O)C1 + Cl,chlorination of a saturated carbon,-110.2
CN(C)C1COC(OS(=O)(=O)O)C1 + ClCl -> CN(C)C1(Cl)COC(OS(=O)(=O)O)C1 + Cl,chlorination of a saturated carbon,-141.4
CN(C)C1COC(OS(=O)(=O)O)C1 + O -> CN(C)C1COC(O)C1 + O=S(=O)(O)O,hydrolysis of the sulfonate or sulfate,25.8